**Computed conformers (isolated molecules, atoms numbered as in the SMILES, hydrogens last, from a machine-learned potential, ±0.4 kJ/mol)**

CC(C)CC(=O)/C=C\CCl:

conformer: shape | relative energy (kJ/mol)
1: C1-C2-C4-C5 -70°; C2-C4-C5-O6 -11°; C4-C5-C7-C8 -162°; C7-C8-C9-Cl10 140° | 0.00
2: C1-C2-C4-C5 165°; C2-C4-C5-O6 -6°; C4-C5-C7-C8 163°; C7-C8-C9-Cl10 -150° | 0.17
3: C1-C2-C4-C5 -60°; C2-C4-C5-O6 114°; C4-C5-C7-C8 156°; C7-C8-C9-Cl10 -137° | 0.80
4: C1-C2-C4-C5 -60°; C2-C4-C5-O6 114°; C4-C5-C7-C8 159°; C7-C8-C9-Cl10 -144° | 0.81

CCNC(=O)c1cccc(C(N)=O)c1:

1: C1-C2-N3-C4 -79°; C2-N3-C4-O5 -4°; N3-C4-C6-C7 -159°; C9-C10-C11-N12 -19°; C10-C11-N12-H24 -22° | 0.00
2: C1-C2-N3-C4 79°; C2-N3-C4-O5 5°; N3-C4-C6-C7 -23°; C9-C10-C11-N12 -164°; C10-C11-N12-H24 17° | 0.01
3: C1-C2-N3-C4 78°; C2-N3-C4-O5 5°; N3-C4-C6-C7 -21°; C9-C10-C11-N12 168°; C10-C11-N12-H24 -15° | 1.13
4: C1-C2-N3-C4 77°; C2-N3-C4-O5 5°; N3-C4-C6-C7 154°; C9-C10-C11-N12 158°; C10-C11-N12-H24 -24° | 3.10
5: C1-C2-N3-C4 83°; C2-N3-C4-O5 -1°; N3-C4-C6-C7 -153°; C9-C10-C11-N12 -158°; C10-C11-N12-H24 24° | 4.02